Reaction thermochemistry, computed (isolated molecules, 298.15 K, ±0.02 eV):

| reaction | type | reaction enthalpy (eV) |
| --- | --- | --- |
| ClCSCCCCBr + Cl = CSCCCCBr + ClCl | reverse of the chlorination of a saturated carbon | 1.167 |
| Nc1n[nH]c(F)c1[N+](=O)[O-] + O = Nc1cc(F)[nH]n1 + O[N+](=O)[O-] | reverse of the nitration of the aromatic ring with nitric acid | 1.202 |
| C=CCCC(=NC)OC = C#CCCC(=NC)OC + [H][H] | reverse of the hydrogenation of the C#C bond to C=C | 1.743 |
| C#CC1CCS(=O)C1 + O = C#CC1CCSC1 + OO | reverse of the oxidation of the sulfur atom with hydrogen peroxide | 2.219 |
| NC(=O)C(=O)O + O = NC(=O)C=O + OO | reverse of the oxidation of the C(=O)-H group with hydrogen peroxide | 3.863 |
| O=[N+]([O-])c1oc(C2CC2)nc1S + O = Sc1coc(C2CC2)n1 + O[N+](=O)[O-] | reverse of the nitration of the aromatic ring with nitric acid | 1.147 |